Effects of one substituent (calculated, gas phase, 298.15 K, ±2 kJ/mol):

**Bond dissociation enthalpy**

substituent     molecule                     product                              bond dissociation enthalpy (kJ/mol)
difluoromethyl  COc1ccc(CC(O)(C#N)C(F)F)cc1  COc1ccc(CC([O])(C#N)C(F)F)cc1 + [H]  461
amino           COc1ccc(CC(N)(O)C#N)cc1      COc1ccc(CC(N)([O])C#N)cc1 + [H]      449
aminomethyl     COc1ccc(CC(O)(C#N)CN)cc1     COc1ccc(CC([O])(C#N)CN)cc1 + [H]     457
methylthio      COc1ccc(CC(O)(C#N)SC)cc1     COc1ccc(CC([O])(C#N)SC)cc1 + [H]     430
H               COc1ccc(CC(O)C#N)cc1         COc1ccc(CC([O])C#N)cc1 + [H]         455
propynyl        CC#CC(O)(C#N)Cc1ccc(OC)cc1   CC#CC([O])(C#N)Cc1ccc(OC)cc1 + [H]   455

**Deprotonation enthalpy**

substituent      molecule                   product                        deprotonation enthalpy (kJ/mol)
carbamoyl        COC(=O)CC(O)CC(N)=O        COC(=O)CC(O)[CH-]C(N)=O        1523
nitro            COC(=O)CC(O)C[N+](=O)[O-]  COC(=O)CC(O)[CH-][N+](=O)[O-]  1438
carboxy          COC(=O)CC(O)CC(=O)O        COC(=O)CC(O)[CH-]C(=O)O        1493
methoxycarbonyl  COC(=O)CC(O)CC(=O)OC       COC(=O)[CH-]C(O)CC(=O)OC       1508
methylsulfonyl   COC(=O)CC(O)CS(C)(=O)=O    COC(=O)CC(O)[CH-]S(C)(=O)=O    1499
formyl           COC(=O)CC(O)CC=O           COC(=O)CC(O)[CH-]C=O           1471
cyano            COC(=O)CC(O)CC#N           COC(=O)CC(O)[CH-]C#N           1514
acetyl           COC(=O)CC(O)CC(C)=O        COC(=O)CC(O)[CH-]C(C)=O        1479

**Hydrogenation of the C#C bond to C=C with [H][H]**

substituent     molecule            product             reaction enthalpy (kJ/mol)
methylsulfonyl  CCC#CCS(C)(=O)=O    CCC=CCS(C)(=O)=O    -172
mercapto        CCC#CCS             CCC=CCS             -172
nitro           CCC#CC[N+](=O)[O-]  CCC=CC[N+](=O)[O-]  -179
fluoro          CCC#CCF             CCC=CCF             -173
bromo           CCC#CCBr            CCC=CCBr            -174
benzyl          CCC#CCCc1ccccc1     CCC=CCCc1ccccc1     -162
phenyl          CCC#CCc1ccccc1      CCC=CCc1ccccc1      -167
cyclopropyl     CCC#CCC1CC1         CCC=CCC1CC1         -161